# Vibrations of NN[C@]1(CCC(=O)NC2CCCCC2)CCN1, C12H24N4O (computed, isolated molecules, harmonic)

Vibrational wavenumbers, cm⁻¹: 15, 25, 29, 71, 87, 88, 130, 142, 188, 203, 232, 246, 273, 291, 302, 328, 344, 354, 392, 412, 441, 448, 461, 493, 545, 590, 612, 640, 705, 735, 770, 801, 812, 823, 860, 880, 903, 908, 912, 935, 936, 952, 974, 984, 994, 1014, 1025, 1051, 1071, 1078, 1094, 1108, 1120, 1127, 1148, 1163, 1182, 1194, 1204, 1214, 1221, 1232, 1259, 1275, 1285, 1286, 1290, 1299, 1324, 1334, 1339, 1351, 1368, 1373, 1386, 1388, 1389, 1394, 1406, 1418, 1470, 1474, 1484, 1487, 1491, 1494, 1497, 1498, 1511, 1520, 1543, 1674, 1737, 3002, 3011, 3015, 3017, 3025, 3027, 3044, 3046, 3053, 3071, 3077, 3080, 3084, 3088, 3098, 3099, 3102, 3111, 3174, 3425, 3474, 3500, 3589, 3642
Zero-point energy: 971.5 kJ/mol
Entropy at 298.15 K (vibrations below 60 cm^-1 counted as 60): 558.7 J/(mol K)
Rotational constants (GHz): 1.024, 0.199, 0.186